# Geometry and vibrations, calculated (isolated molecules, Å, at the energy minimum)

## C=C[C@H](N/C=C\c1ccc(N)cc1)NC(C)=O, C13H17N3O

34
C13H17N3O
C -1.4519 2.8552 1.5023
H 3.3012 -2.0645 -1.4219
C -0.5125 0.4305 -1.1334
O 0.9041 -0.4446 -4.2497
N 0.7582 -1.8679 -2.4898
H 3.2275 -2.7348 0.9040
H -0.6387 0.3607 -2.2056
C -1.1860 1.5739 1.0037
C 0.5376 -1.5096 -3.7878
C -0.9047 0.8331 3.3048
H -0.8744 -3.1374 -4.0343
C 1.3977 -1.0017 -1.5225
H 0.3461 -2.7158 -2.1405
H 0.8273 -0.1374 0.2573
C 2.4610 -1.7813 -0.7998
C -1.2263 1.3353 -0.4418
H -1.8736 1.9789 -1.0221
H 0.5822 -3.2378 -5.0290
C -1.1484 2.1197 3.7837
C -0.9242 0.5674 1.9418
H -0.7170 0.0297 4.0063
H -1.6742 3.6537 0.8061
H -0.6190 1.7542 5.7080
C 2.4207 -2.1586 0.4762
H -1.6421 4.1304 3.2130
N -1.1863 2.3774 5.1578
H 1.5900 -1.9141 1.1234
C -0.1625 -2.5571 -4.6186
N 0.4085 -0.4736 -0.5990
H -0.6724 -2.0659 -5.4405
H -0.7769 -0.4502 1.6062
H -1.0064 3.3376 5.3998
H 1.8669 -0.2141 -2.1188
C -1.4315 3.1285 2.8604

Harmonic vibrations (cm^-1): 20, 23, 30, 43, 61, 63, 88, 123, 142, 156, 221, 239, 267, 270, 305, 348, 385, 410, 417, 452, 460, 484, 543, 555, 574, 618, 627, 630, 649, 668, 683, 714, 749, 756, 802, 836, 850, 859, 948, 950, 956, 961, 983, 992, 1008, 1027, 1032, 1035, 1060, 1093, 1119, 1145, 1149, 1187, 1200, 1228, 1264, 1295, 1305, 1324, 1334, 1352, 1359, 1386, 1407, 1432, 1457, 1460, 1476, 1493, 1497, 1542, 1559, 1622, 1656, 1673, 1694, 1701, 1753, 3041, 3054, 3129, 3154, 3166, 3167, 3168, 3173, 3176, 3184, 3190, 3198, 3245, 3544, 3565, 3631, 3667
Zero-point energy: 746 kJ/mol
Entropy at 298.15 K (vibrations below 60 cm^-1 counted as 60): 570.3 J/(mol K)
Rotational constants (GHz): 1.020, 0.191, 0.170

## O=C(O)OCc1ccc(Cl)cc1, C8H7ClO3

19
C8H7ClO3
O 2.0840 -0.8861 -1.7103
C 0.3062 1.2610 -0.1632
Cl -0.5748 2.7417 3.4330
O 0.1233 -1.9244 -1.2689
C 1.4438 -1.8498 -1.3810
H 2.9128 -2.9519 -1.1724
H 0.9989 1.4699 -0.9660
O 1.9597 -3.0441 -1.0725
H -2.1274 -0.9298 0.6943
C -0.5718 -0.6791 -1.5014
H 0.9851 2.8917 1.0707
C -1.4444 -0.0942 0.7732
H -0.1128 -0.1698 -2.3447
C -0.5706 0.1848 -0.2769
H -1.5795 -0.9900 -1.7606
C 0.3095 2.0547 0.9779
H -2.1241 0.4738 2.7372
C -1.4489 0.6851 1.9218
C -0.5690 1.7566 2.0100

Harmonic vibrations (cm^-1): 27, 49, 76, 113, 200, 233, 303, 337, 386, 414, 430, 504, 557, 578, 642, 666, 680, 743, 806, 822, 843, 864, 907, 969, 985, 1010, 1038, 1091, 1119, 1127, 1198, 1224, 1247, 1288, 1318, 1348, 1389, 1442, 1446, 1500, 1533, 1624, 1649, 1814, 3093, 3154, 3182, 3199, 3214, 3216, 3820
Zero-point energy: 367 kJ/mol
Entropy at 298.15 K (vibrations below 60 cm^-1 counted as 60): 432.2 J/(mol K)
Rotational constants (GHz): 2.071, 0.359, 0.345

## Cc1ccc(CNC(=O)C(N)N)cc1, C10H15N3O

29
C10H15N3O
O -2.8563 -0.3429 -0.1864
H 3.9420 0.3111 -2.7825
C -2.2211 -0.7366 0.7826
N -1.3140 -2.5796 2.1409
C -0.9532 1.3401 1.0303
C 1.2724 0.8400 -2.0012
C 0.1618 0.8464 -1.1721
C -2.4614 -2.1362 1.3639
H -3.3829 -3.7685 0.5457
C 1.4707 1.8628 0.5609
H -0.7850 -0.4919 2.1510
C 3.6956 1.3292 -2.4811
H -3.2904 -2.0158 2.0712
H -1.5874 -3.3155 2.7769
N -2.7791 -3.0134 0.2540
C 0.2516 1.3594 0.1251
H 1.1865 0.4416 -3.0046
H -0.7621 1.9409 1.9186
H 1.5566 2.2677 1.5618
C 2.5025 1.3444 -1.5678
C 2.5843 1.8560 -0.2776
H 3.5001 1.9005 -3.3883
H -3.2617 -2.4729 -0.4550
N -1.3186 0.0004 1.4517
H 4.5687 1.7578 -1.9931
H 3.5257 2.2533 0.0796
H -0.6400 -2.9840 1.5006
H -1.8199 1.7509 0.5153
H -0.7854 0.4548 -1.5204

Harmonic vibrations (cm^-1): 18, 25, 34, 46, 80, 116, 179, 232, 261, 277, 299, 326, 355, 371, 408, 414, 472, 487, 507, 558, 609, 651, 670, 722, 757, 777, 828, 844, 854, 862, 894, 902, 962, 996, 999, 1021, 1042, 1053, 1065, 1094, 1131, 1143, 1197, 1204, 1232, 1245, 1248, 1253, 1284, 1333, 1353, 1376, 1390, 1418, 1443, 1446, 1482, 1494, 1504, 1555, 1568, 1626, 1638, 1666, 1667, 1738, 2998, 3039, 3065, 3104, 3121, 3126, 3163, 3168, 3181, 3189, 3495, 3499, 3589, 3593, 3596
Zero-point energy: 650 kJ/mol
Entropy at 298.15 K (vibrations below 60 cm^-1 counted as 60): 500.5 J/(mol K)
Rotational constants (GHz): 1.396, 0.318, 0.305